Enthalpies of isomers (calculated, isolated molecules, 298.15 K):

C10H13NO3 (±1 kJ/mol):

isomer: ΔH relative to the lowest isomer listed (kJ/mol)
- C=C[C@H]1CO[C@@H](C(=O)OC)[C@@H](C#N)C1: 3
- C=C[C@H]1CO[C@@H](C(=O)OC)[C@H](C#N)C1: 3
- C=C[C@H]1CO[C@H](C(=O)OC)[C@H](C#N)C1: 1
- C=C[C@H]1CO[C@H](C(=O)OC)[C@@H](C#N)C1: 0

C5H11NO3 (±1.7 kJ/mol):

- COOCC(=O)CCN: 381
- N[C@H](O)[C@H](O)C[C@H]1CO1: 172
- COC(N)(CC=O)OC: 153
- COCC(=O)C[C@H](N)O: 126
- CO[C@H](O)CC(=O)CN: 108
- COC(CC(N)=O)OC: 87
- COC(C)(OC)C(N)=O: 80
- CC(=O)N[C@H](O)[C@H](C)O: 0

C10H8N2O2 (±3 kJ/mol):

- C#C[C@H]1N[C@@H]1c1ccc([N+](=O)[O-])cc1: 492
- N#C[C@H]1C[C@@H]1c1ccc([N+](=O)[O-])cc1: 324
- N#Cc1ccc([C@H]2N[C@@H]2C(=O)O)cc1: 21
- N#C[C@H]1C(=O)OC[C@@H]1c1ccncc1: 8
- N#C[C@H]1COC(=O)[C@@H]1c1ccncc1: 0

C12H21NS (±1 kJ/mol):

- C1CS[C@H]2CCC[C@H]3CNC[C@H]3[C@@H]2C1: 11
- C1CS[C@H]2CCC[C@H]3CNC[C@H]3[C@H]2C1: 10
- C1CS[C@H]2CCC[C@@H]3CNC[C@H]3[C@@H]2C1: 1
- C1CS[C@H]2CCC[C@H]3CNC[C@@H]3[C@H]2C1: 0